Enthalpies of homolysis (computed, gas phase, 298.15 K, machine-learned potential, ±2 kJ/mol)

c1coc(C2CCC(C3CC3)CC2)c1

| bond | radicals formed | enthalpy of homolysis (kJ/mol) |
| --- | --- | --- |
| C-H | [c]1ccoc1C1CCC(C2CC2)CC1 + [H] (hydrogen atom) | 501 |
| C-H | [c]1coc(C2CCC(C3CC3)CC2)c1 + [H] (hydrogen atom) | 500 |
| C-H | [c]1ccc(C2CCC(C3CC3)CC2)o1 + [H] (hydrogen atom) | 500 |
| C-C | [c]1ccco1 + [CH]1CCC(C2CC2)CC1 | 467 |
| C-H | [CH]1CC1C1CCC(c2ccco2)CC1 + [H] (hydrogen atom) | 454 |
| C-H | c1coc(C2CCC([C]3CC3)CC2)c1 + [H] (hydrogen atom) | 446 |
| C-H | [CH]1CC(C2CC2)CCC1c1ccco1 + [H] (hydrogen atom) | 417 |
| C-H | [CH]1CC(c2ccco2)CCC1C1CC1 + [H] (hydrogen atom) | 415 |
| C-C | [CH]1CCC(c2ccco2)CC1 + [CH]1CC1 | 411 |
| C-H | c1coc(C2CC[C](C3CC3)CC2)c1 + [H] (hydrogen atom) | 404 |
| C-H | c1coc([C]2CCC(C3CC3)CC2)c1 + [H] (hydrogen atom) | 350 |

c1coc(C2CCCCC2)c1 ((2-furyl)cyclohexane)

| bond | radicals formed | enthalpy of homolysis (kJ/mol) |
| --- | --- | --- |
| C-H | [c]1ccoc1C1CCCCC1 + [H] (hydrogen atom) | 501 |
| C-H | [c]1coc(C2CCCCC2)c1 + [H] (hydrogen atom) | 501 |
| C-H | [c]1ccc(C2CCCCC2)o1 + [H] (hydrogen atom) | 500 |
| C-C | [c]1ccco1 + [CH]1CCCCC1 | 467 |
| C-H | [CH]1CCCCC1c1ccco1 + [H] (hydrogen atom) | 418 |
| C-H | [CH]1CCCC(c2ccco2)C1 + [H] (hydrogen atom) | 414 |
| C-H | [CH]1CCC(c2ccco2)CC1 + [H] (hydrogen atom) | 414 |
| C-H | c1coc([C]2CCCCC2)c1 + [H] (hydrogen atom) | 350 |

BrC1CCCO1

| bond | radicals formed | enthalpy of homolysis (kJ/mol) |
| --- | --- | --- |
| C-H | BrC1C[CH]CO1 + [H] (hydrogen atom) | 413 |
| C-H | Br[C]1CCCO1 + [H] (hydrogen atom) | 406 |
| C-H | BrC1CC[CH]O1 + [H] (hydrogen atom) | 401 |
| C-H | BrC1[CH]CCO1 + [H] (hydrogen atom) | 400 |
| C-Br | [Br] (bromine atom) + [CH]1CCCO1 | 291 |

C#CC1CCCO1

| bond | radicals formed | enthalpy of homolysis (kJ/mol) |
| --- | --- | --- |
| C-H | [C]#CC1CCCO1 + [H] (hydrogen atom) | 555 |
| C-C | [C]#C + [CH]1CCCO1 | 493 |
| C-H | C#CC1[CH]CCO1 + [H] (hydrogen atom) | 415 |
| C-H | C#CC1C[CH]CO1 + [H] (hydrogen atom) | 411 |
| C-H | C#CC1CC[CH]O1 + [H] (hydrogen atom) | 395 |
| C-H | C#C[C]1CCCO1 + [H] (hydrogen atom) | 344 |

C#CCC1CCCO1

| bond | radicals formed | enthalpy of homolysis (kJ/mol) |
| --- | --- | --- |
| C-H | [C]#CCC1CCCO1 + [H] (hydrogen atom) | 557 |
| C-C | [C]#C + [CH2]C1CCCO1 | 530 |
| C-H | C#CCC1[CH]CCO1 + [H] (hydrogen atom) | 411 |
| C-H | C#CCC1C[CH]CO1 + [H] (hydrogen atom) | 410 |
| C-H | C#CCC1CC[CH]O1 + [H] (hydrogen atom) | 392 |
| C-H | C#CC[C]1CCCO1 + [H] (hydrogen atom) | 392 |
| C-H | C#C[CH]C1CCCO1 + [H] (hydrogen atom) | 378 |
| C-C | C#C[CH2] + [CH]1CCCO1 | 314 |

C1CC(C2CCCO2)C1

| bond | radicals formed | enthalpy of homolysis (kJ/mol) |
| --- | --- | --- |
| C-H | [CH]1CCC1C1CCCO1 + [H] (hydrogen atom) | 421 |
| C-H | [CH]1CC(C2CCCO2)C1 + [H] (hydrogen atom) | 419 |
| C-H | C1C[C](C2CCCO2)C1 + [H] (hydrogen atom) | 416 |
| C-H | [CH]1CCOC1C1CCC1 + [H] (hydrogen atom) | 411 |
| C-H | [CH]1COC(C2CCC2)C1 + [H] (hydrogen atom) | 410 |
| C-H | [CH]1CCC(C2CCC2)O1 + [H] (hydrogen atom) | 390 |
| C-H | C1CO[C](C2CCC2)C1 + [H] (hydrogen atom) | 388 |
| C-C | [CH]1CCC1 + [CH]1CCCO1 | 363 |